Proton affinities of CC(C)(C)COCCN, calculated (isolated molecules, 298.15 K, ±0.02 eV)

ion formed: atom, proton affinity (eV)
CC(C)(C)COCC[NH3+]: N, 9.718